# Calculated proton affinities (gas phase, 298.15 K, ±0.02 eV)

## CC(=O)Oc1ncc(N(C)C)cn1

ion formed	atom	proton affinity (eV)
CC(=O)Oc1ncc(N(C)C)c[nH+]1	N	9.845
CC(=O)Oc1ncc([NH+](C)C)cn1	N	9.239

## CC(=O)Oc1ncc(S(C)(=O)=O)cn1

ion formed	atom	proton affinity (eV)
CC(=O)Oc1ncc(S(C)(=O)=O)c[nH+]1	N	9.149
CC(=O)Oc1ncc(S(C)(=O)=[OH+])cn1	O	8.184

## CC(=O)Oc1ncc(S)cn1

ion formed	atom	proton affinity (eV)
CC(=O)Oc1ncc(S)c[nH+]1	N	9.419
CC(=O)Oc1ncc([SH2+])cn1	S	7.711